# Conformers, calculated (gas phase, atoms numbered as in the SMILES, hydrogens last, ±0.004 eV)

## O=S(=O)(CCCO)[C@@H]1Cc2ncnnc2CCO1

{"conformer": "1", "shape": "O1-S2-C4-C5 53°; S2-C4-C5-C6 55°; C4-C5-C6-O7 47°; C5-C6-O7-H25 -89°; O1-S2-C8-C9 -64°; hydrogen bond O7-H···O3 2.11 Å", "relative_energy_ev": 0.000}
{"conformer": "2", "shape": "O1-S2-C4-C5 -154°; S2-C4-C5-C6 -63°; C4-C5-C6-O7 -51°; C5-C6-O7-H25 -162°; O1-S2-C8-C9 63°", "relative_energy_ev": 0.005}
{"conformer": "3", "shape": "O1-S2-C4-C5 -59°; S2-C4-C5-C6 -75°; C4-C5-C6-O7 81°; C5-C6-O7-H25 -66°; O1-S2-C8-C9 68°; hydrogen bond O7-H···O3 1.95 Å", "relative_energy_ev": 0.036}
{"conformer": "4", "shape": "O1-S2-C4-C5 58°; S2-C4-C5-C6 -66°; C4-C5-C6-O7 82°; C5-C6-O7-H25 -74°; O1-S2-C8-C9 -23°; hydrogen bond O7-H···O1 1.92 Å", "relative_energy_ev": 0.039}
{"conformer": "5", "shape": "O1-S2-C4-C5 -65°; S2-C4-C5-C6 -179°; C4-C5-C6-O7 -60°; C5-C6-O7-H25 -178°; O1-S2-C8-C9 66°", "relative_energy_ev": 0.058}

## O=S(=O)(CCCO)Cn1cnnc1/C=N/O

{"conformer": "1", "shape": "O1-S2-C4-C5 -39°; S2-C4-C5-C6 -165°; C4-C5-C6-O7 153°; C5-C6-O7-H23 161°; O1-S2-C8-N9 -172°; hydrogen bond O16-H···O7 1.91 Å", "relative_energy_ev": 0.000}
{"conformer": "2", "shape": "O1-S2-C4-C5 -131°; S2-C4-C5-C6 -81°; C4-C5-C6-O7 -72°; C5-C6-O7-H23 -68°; O1-S2-C8-N9 -45°; hydrogen bond O16-H···O7 1.85 Å", "relative_energy_ev": 0.015}
{"conformer": "3", "shape": "O1-S2-C4-C5 50°; S2-C4-C5-C6 -72°; C4-C5-C6-O7 87°; C5-C6-O7-H23 -63°; O1-S2-C8-N9 55°; hydrogen bond O7-H···O1 1.90 Å; hydrogen bond O16-H···O7 1.95 Å", "relative_energy_ev": 0.044}
{"conformer": "4", "shape": "O1-S2-C4-C5 -79°; S2-C4-C5-C6 56°; C4-C5-C6-O7 49°; C5-C6-O7-H23 -89°; O1-S2-C8-N9 -55°; hydrogen bond O7-H···O1 2.17 Å", "relative_energy_ev": 0.059}
{"conformer": "5", "shape": "O1-S2-C4-C5 162°; S2-C4-C5-C6 179°; C4-C5-C6-O7 58°; C5-C6-O7-H23 176°; O1-S2-C8-N9 173°", "relative_energy_ev": 0.106}

## O=S(=O)(CCCO)Cn1cnnc1/C=N\O

{"conformer": "1", "shape": "O1-S2-C4-C5 34°; S2-C4-C5-C6 177°; C4-C5-C6-O7 -68°; C5-C6-O7-H23 176°; O1-S2-C8-N9 164°; hydrogen bond O16-H···O7 1.89 Å", "relative_energy_ev": 0.000}
{"conformer": "2", "shape": "O1-S2-C4-C5 29°; S2-C4-C5-C6 178°; C4-C5-C6-O7 -60°; C5-C6-O7-H23 -179°; O1-S2-C8-N9 -57°", "relative_energy_ev": 0.076}
{"conformer": "3", "shape": "O1-S2-C4-C5 -169°; S2-C4-C5-C6 -56°; C4-C5-C6-O7 81°; C5-C6-O7-H23 -85°; O1-S2-C8-N9 51°; hydrogen bond O7-H···O3 1.94 Å", "relative_energy_ev": 0.085}
{"conformer": "4", "shape": "O1-S2-C4-C5 41°; S2-C4-C5-C6 115°; C4-C5-C6-O7 -60°; C5-C6-O7-H23 -179°; O1-S2-C8-N9 61°; hydrogen bond O16-H···N12 1.77 Å", "relative_energy_ev": 0.141}

## O=S(=O)(CCN[C@@H]1CCC[C@@H]1/C=N/O)c1n[nH]c(S)n1

{"conformer": "1", "shape": "O1-S2-C4-C5 -52°; S2-C4-C5-N6 -80°; C4-C5-N6-C7 -176°; C5-N6-C7-C8 -78°; C10-C11-C12-N13 128°; hydrogen bond N17-H···O14 1.98 Å", "relative_energy_ev": 0.000}
{"conformer": "2", "shape": "O1-S2-C4-C5 54°; S2-C4-C5-N6 79°; C4-C5-N6-C7 164°; C5-N6-C7-C8 -173°; C10-C11-C12-N13 140°", "relative_energy_ev": 0.122}
{"conformer": "3", "shape": "O1-S2-C4-C5 66°; S2-C4-C5-N6 -76°; C4-C5-N6-C7 175°; C5-N6-C7-C8 -74°; C10-C11-C12-N13 120°; hydrogen bond N6-H···O1 2.21 Å", "relative_energy_ev": 0.204}
{"conformer": "4", "shape": "O1-S2-C4-C5 -33°; S2-C4-C5-N6 -62°; C4-C5-N6-C7 -161°; C5-N6-C7-C8 -167°; C10-C11-C12-N13 125°", "relative_energy_ev": 0.214}
{"conformer": "5", "shape": "O1-S2-C4-C5 -48°; S2-C4-C5-N6 70°; C4-C5-N6-C7 64°; C5-N6-C7-C8 -173°; C10-C11-C12-N13 2°; hydrogen bond N6-H···O1 2.27 Å", "relative_energy_ev": 0.226}